**Geometry (computed, gas phase, Å, at the energy minimum)**

C(=N\C1CCCCC1)/[C@@]12CCCO[C@@H]1C[C@@H]1CCCCN[C@@H]12, C19H32N2O

Rotational constants (GHz): 0.450, 0.160, 0.138

54
C(=N\C1CCCCC1)/[C@@]12CCCO[C@@H]1C[C@@H]1CCCCN[C@@H]12
C -1.1280 -0.0069 -0.3368
N -0.9033 1.1315 0.1742
C -1.9822 2.1039 0.1654
C -2.3335 2.4841 1.5997
C -3.4018 3.5720 1.6360
C -2.9602 4.8012 0.8488
C -2.6030 4.4273 -0.5859
C -1.5406 3.3339 -0.6206
C -0.0892 -1.0988 -0.3447
C -0.3782 -2.0286 0.8496
C -1.5977 -2.8957 0.5580
C -1.3465 -3.7297 -0.7105
O -0.1633 -3.3289 -1.3798
C -0.1663 -1.9399 -1.6534
C 1.1060 -1.6091 -2.4136
C 2.1651 -1.3141 -1.3470
C 2.8720 -2.5522 -0.7925
C 4.2205 -2.2128 -0.1604
C 4.1542 -1.4236 1.1424
C 3.3285 -0.1433 1.0873
N 1.8988 -0.4321 1.0077
C 1.3475 -0.4953 -0.3353
H -2.1119 -0.2477 -0.7647
H -2.8794 1.6817 -0.3156
H -2.6651 1.5956 2.1403
H -1.4226 2.8382 2.0900
H -3.6251 3.8401 2.6693
H -4.3287 3.1834 1.2032
H -3.7440 5.5597 0.8587
H -2.0837 5.2413 1.3337
H -3.5029 4.0757 -1.0995
H -2.2511 5.3037 -1.1317
H -1.3142 3.0446 -1.6485
H -0.6106 3.7016 -0.1783
H -0.5305 -1.4312 1.7477
H 0.4918 -2.6546 1.0320
H -1.8006 -3.5533 1.4026
H -2.4807 -2.2669 0.4323
H -1.1963 -4.7793 -0.4688
H -2.1945 -3.6552 -1.4013
H -1.0712 -1.7011 -2.2303
H 1.3801 -2.4161 -3.0915
H 0.9329 -0.7083 -3.0068
H 2.9385 -0.6749 -1.7819
H 3.0457 -3.2409 -1.6227
H 2.2364 -3.0827 -0.0831
H 4.7733 -3.1365 0.0240
H 4.8063 -1.6458 -0.8916
H 5.1730 -1.1724 1.4493
H 3.7244 -2.0494 1.9277
H 3.4976 0.4126 2.0102
H 3.6732 0.4995 0.2642
H 1.3813 0.2825 1.5036
H 1.2602 0.5133 -0.7612

C(=N\C1CCCCC1)/[C@@]12CCCO[C@@H]1C[C@H]1CCCCN[C@@H]12, C19H32N2O

Rotational constants (GHz): 0.407, 0.179, 0.134

54
C(=N\C1CCCCC1)/[C@@]12CCCO[C@@H]1C[C@H]1CCCCN[C@@H]12
C -0.8371 0.2087 -0.3822
N -1.2328 0.2869 0.8201
C -1.9467 1.4889 1.2167
C -1.1792 2.1802 2.3385
C -1.9329 3.4023 2.8528
C -3.3388 3.0279 3.3103
C -4.1076 2.3326 2.1917
C -3.3492 1.1121 1.6812
C -0.0066 -0.9344 -0.8901
C -0.2816 -2.2262 -0.1162
C -1.6050 -2.8309 -0.5676
C -1.5811 -3.0478 -2.0672
O -1.3739 -1.8300 -2.7669
C -0.1905 -1.1458 -2.4033
C 1.1287 -1.7807 -2.8973
C 2.1667 -1.5081 -1.7930
C 3.5299 -1.0477 -2.2787
C 4.4846 -0.6564 -1.1488
C 4.0785 0.6401 -0.4414
C 3.0762 0.5014 0.7073
N 2.0491 -0.5134 0.4770
C 1.4744 -0.5108 -0.8536
H -1.0227 1.0231 -1.0980
H -2.0326 2.1857 0.3677
H -1.0394 1.4588 3.1482
H -0.1858 2.4589 1.9803
H -2.0017 4.1474 2.0544
H -1.3770 3.8655 3.6688
H -3.2684 2.3538 4.1689
H -3.8766 3.9156 3.6455
H -5.0986 2.0362 2.5375
H -4.2582 3.0366 1.3678
H -3.2547 0.3691 2.4777
H -3.8860 0.6361 0.8586
H 0.5209 -2.9426 -0.2981
H -0.2969 -2.0141 0.9509
H -2.4305 -2.1647 -0.3107
H -1.7787 -3.7846 -0.0663
H -0.7991 -3.7729 -2.3250
H -2.5296 -3.4323 -2.4359
H -0.3032 -0.1637 -2.8683
H 1.4227 -1.3409 -3.8504
H 0.9995 -2.8488 -3.0673
H 2.3189 -2.4123 -1.2002
H 3.4049 -0.1879 -2.9468
H 3.9789 -1.8433 -2.8785
H 4.5596 -1.4719 -0.4255
H 5.4795 -0.5191 -1.5760
H 4.9637 1.1271 -0.0294
H 3.6843 1.3287 -1.1926
H 3.6086 0.2165 1.6164
H 2.6394 1.4939 0.8872
H 1.3127 -0.3957 1.1633
H 1.5212 0.4929 -1.3134

C(=N/C1CCCCC1)/[C@@H]1CCNN1, C10H19N3

Rotational constants (GHz): 2.184, 0.360, 0.338

32
C(=N/C1CCCCC1)/[C@@H]1CCNN1
C -0.2049 1.0011 -1.2012
N 0.7420 0.3094 -0.7147
C 0.6614 -0.1697 0.6592
C 0.6233 -1.7004 0.6400
C 1.9203 -2.3046 0.1114
C 3.1186 -1.8050 0.9119
C 3.1840 -0.2814 0.8947
C 1.8892 0.3233 1.4273
C -1.4908 1.4474 -0.5406
C -2.5398 0.3152 -0.4736
C -3.8179 1.0254 -0.9104
N -3.3744 2.0497 -1.8555
N -2.1161 2.5222 -1.3518
H -0.1070 1.3295 -2.2360
H -0.2378 0.1876 1.1726
H -0.2282 -2.0329 0.0426
H 0.4534 -2.0441 1.6649
H 2.0449 -2.0251 -0.9358
H 1.8614 -3.3935 0.1541
H 4.0419 -2.2280 0.5136
H 3.0307 -2.1511 1.9473
H 4.0265 0.0702 1.4922
H 3.3433 0.0613 -0.1287
H 1.9270 1.4133 1.3836
H 1.7631 0.0450 2.4781
H -1.2784 1.8327 0.4574
H -2.5991 -0.1293 0.5185
H -2.2858 -0.4745 -1.1823
H -4.2920 1.5246 -0.0635
H -4.5477 0.3671 -1.3778
H -3.1709 1.6112 -2.7463
H -2.3402 3.3033 -0.7513

C(=N/C1CCCCC1)/[C@@H]1OC[C@@H]2[C@H]3NCC[C@H]3O[C@@H]21, C15H24N2O2

Rotational constants (GHz): 0.710, 0.219, 0.191

43
C(=N/C1CCCCC1)/[C@@H]1OC[C@@H]2[C@H]3NCC[C@H]3O[C@@H]21
C 1.3150 1.1502 -1.1641
N 0.3746 1.9986 -1.2190
C -0.4438 2.2430 -0.0431
C -1.8247 1.6309 -0.2699
C -2.7526 1.9339 0.9018
C -2.8596 3.4353 1.1493
C -1.4803 4.0516 1.3597
C -0.5573 3.7458 0.1850
C 1.7613 0.3272 0.0173
O 2.9922 -0.2932 -0.3270
C 3.1749 -1.3047 0.6521
C 1.8066 -1.9639 0.8104
C 1.5129 -3.0432 -0.2228
N 0.5652 -4.0496 0.2622
C -0.0958 -4.5384 -0.9544
C -0.1945 -3.3432 -1.9324
C 0.7713 -2.3179 -1.3516
O 0.0281 -1.3129 -0.6513
C 0.8203 -0.8290 0.4180
H 1.8948 0.9716 -2.0674
H -0.0185 1.7937 0.8660
H -2.2327 2.0552 -1.1913
H -1.7239 0.5563 -0.4280
H -3.7389 1.5071 0.7153
H -2.3659 1.4499 1.8047
H -3.4991 3.6334 2.0108
H -3.3339 3.9074 0.2839
H -1.5615 5.1302 1.5007
H -1.0437 3.6462 2.2780
H 0.4362 4.1659 0.3514
H -0.9475 4.1976 -0.7304
H 1.9153 0.9644 0.8996
H 3.9504 -1.9801 0.2995
H 3.4959 -0.8525 1.5970
H 1.6523 -2.3424 1.8193
H 2.4152 -3.5458 -0.5761
H -0.1302 -3.5666 0.8212
H 0.5265 -5.3230 -1.3862
H -1.0592 -4.9779 -0.7078
H -1.1934 -2.9119 -1.9562
H 0.0777 -3.6245 -2.9481
H 1.4322 -1.8525 -2.0856
H 0.1382 -0.5221 1.2091